# Electron affinities of radicals (computed, gas phase, 298.15 K, ±2 kJ/mol)

radical	anion	electron affinity (kJ/mol)
[NH]CC=CC1CC1c1ccc([N+](=O)[O-])cc1	[NH-]CC=CC1CC1c1ccc([N+](=O)[O-])cc1	132
N#C[CH]C(N)CCO	N#C[CH-]C(N)CCO	184
N#CCC([NH])CCO	N#CCC([NH-])CCO	199
N#CCC(N)CC[O]	N#CCC(N)CC[O-]	249
[NH]C(O)C=CC(=O)Cc1ccccc1	[NH-]C(O)C=CC(=O)Cc1ccccc1	191
NC([O])C=CC(=O)Cc1ccccc1	NC([O-])C=CC(=O)Cc1ccccc1	257
NC(O)C=CC(=O)[CH]c1ccccc1	NC(O)C=CC(=O)[CH-]c1ccccc1	255
CSCC=CC(=O)[CH]N(C)C	CSCC=CC(=O)[CH-]N(C)C	153
CC(C)[CH]C(=O)CC(F)(F)F	CC(C)[CH-]C(=O)CC(F)(F)F	210
CC(C)CC(=O)[CH]C(F)(F)F	CC(C)CC(=O)[CH-]C(F)(F)F	272
COC(=O)[CH]OC(=O)C(N)S	COC(=O)[CH-]OC(=O)C(N)S	194
COC(=O)COC(=O)[C](N)S	COC(=O)COC(=O)[C-](N)S	141
COC(=O)COC(=O)C(N)[S]	COC(=O)COC(=O)C(N)[S-]	260
N#Cc1ccc([N]O)c(B(O)O)c1	N#Cc1ccc([N-]O)c(B(O)O)c1	194
N#Cc1ccc(N[O])c(B(O)O)c1	N#Cc1ccc(N[O-])c(B(O)O)c1	191
N#Cc1ccc(NO)c(B([O])O)c1	N#Cc1ccc(NO)c(B([O-])O)c1	409
[NH]c1cnc(Cc2ccccc2)cn1	[NH-]c1cnc(Cc2ccccc2)cn1	224
N#C[CH]NC(=O)c1cccc(N)c1	N#C[CH-]NC(=O)c1cccc(N)c1	165
N#CC[N]C(=O)c1cccc(N)c1	N#CC[N-]C(=O)c1cccc(N)c1	341
N#CCNC(=O)c1cccc([NH])c1	N#CCNC(=O)c1cccc([NH-])c1	211
[CH2]S(=O)(=O)c1ccc2cc(CC)oc2c1	[CH2-]S(=O)(=O)c1ccc2cc(CC)oc2c1	224